Electron affinities of radicals (computed, gas phase, 298.15 K, machine-learned potential, ±2 kJ/mol)

{"radical": "[O]Cc1cccc2ccc(C=O)cc12", "anion": "O=Cc1ccc2cccc(C[O-])c2c1", "electron_affinity_kj_per_mol": 245.9}
{"radical": "O=Cc1ccc2cccc([S])c2c1", "anion": "O=Cc1ccc2cccc([S-])c2c1", "electron_affinity_kj_per_mol": 274.0}
{"radical": "[O]C(=O)c1cccc2ccc(C=O)cc12", "anion": "O=Cc1ccc2cccc(C(=O)[O-])c2c1", "electron_affinity_kj_per_mol": 382.7}